Torsional profiles of C=C/C=N/CC, computed (isolated molecules, the rest relaxed at each angle, atoms numbered as in the SMILES, hydrogens last, from a machine-learned potential, ±0.4 kJ/mol):

C3-N4-C5-C6 angle (degrees): torsional energy (kJ/mol)
- 0: 7
- 15: 8
- 30: 11
- 45: 12
- 60: 11
- 75: 7
- 90: 3
- 105: 1
- 120: 0
- 135: 1
- 150: 3
- 165: 6
- 180: 8
- 195: 6
- 210: 3
- 225: 1
- 240: 0
- 255: 1
- 270: 3
- 285: 7
- 300: 11
- 315: 12
- 330: 11
- 345: 8